# Isomers of C15H20N6OS, calculated (gas phase, 298.15 K, ±0.04 eV)

{"isomer": "Cc1nc(NC(=O)n2cccn2)sc1N/C=N/C1CCCCC1", "enthalpy_above_the_lowest_of_these_ev": 0.000}
{"isomer": "c1cc(S[C@@H]2[C@@H](COc3nnn[nH]3)C[C@H]3CCCC[C@@H]32)cnn1", "enthalpy_above_the_lowest_of_these_ev": 2.444}
{"isomer": "O=C(N[C@@H]1Nc2nnncc2S1)N[C@@H]1CCC[C@H]2[C@@H]3CCC[C@]123", "enthalpy_above_the_lowest_of_these_ev": 1.643}
{"isomer": "O[C@@H]([C@@H]1CCSC1)[C@H](NCc1cncnn1)Nc1ccccn1", "enthalpy_above_the_lowest_of_these_ev": 1.336}
{"isomer": "CN(CNC(=O)n1ccnn1)c1cccc(S[C@@H]2CCNC2)c1", "enthalpy_above_the_lowest_of_these_ev": 1.204}